Calculated conformers of CO[C@@H]1C[C@@H](NC(C)=O)OC1=O (gas phase, atoms numbered as in the SMILES, hydrogens last, ±0.004 eV):

conformer  shape                                                   energy above the lowest (eV)
1          C1-O2-C3-C4 -167°; C4-C5-N6-C7 55°; C5-N6-C7-C8 171°    0.000
2          C1-O2-C3-C4 -177°; C4-C5-N6-C7 -168°; C5-N6-C7-C8 14°   0.046
3          C1-O2-C3-C4 -176°; C4-C5-N6-C7 58°; C5-N6-C7-C8 168°    0.063
4          C1-O2-C3-C4 -167°; C4-C5-N6-C7 -79°; C5-N6-C7-C8 -170°  0.067
5          C1-O2-C3-C4 -177°; C4-C5-N6-C7 -74°; C5-N6-C7-C8 -175°  0.089